Computed positions (Å), a relaxed molecule. Atoms in the order of the SMILES, hydrogens last

C=C[C@@H](C#N)N/C=C/B(O)O

atom  x (Å)   y (Å)   z (Å)
C1    0.480   -1.237  -3.579
C2    -0.286  -1.246  -2.492
C3    0.122   -0.722  -1.141
C4    1.529   -0.264  -1.132
N5    2.624   0.105   -1.144
N6    -0.798  0.310   -0.727
C7    -0.792  0.790   0.565
C8    -0.111  0.297   1.617
B9    -0.288  0.934   3.010
O10   -1.185  1.952   3.172
O11   0.416   0.539   4.119
H12   1.488   -0.846  -3.562
H13   0.109   -1.632  -4.513
H14   -1.293  -1.640  -2.522
H15   0.048   -1.534  -0.413
H16   -1.046  0.969   -1.445
H17   -1.450  1.638   0.708
H18   0.577   -0.528  1.469
H19   -1.187  2.274   4.075
H20   1.042   -0.160  3.937